**Geometry and vibrations, computed (isolated molecules, Å, at the energy minimum)**

**CO[C@H]1CCC[C@@H](/C=C\c2ccncn2)CS1, C13H18N2OS**

35
CO[C@H]1CCC[C@@H](/C=C\c2ccncn2)CS1 C13H18N2OS
H -0.74 2.24 0.36
H 3.75 1.34 0.05
C 2.04 2.59 0.21
H -3.14 -5.42 -1.91
H -3.94 -3.43 -0.61
H 0.69 -3.95 -1.80
C 0.70 -0.14 0.93
H 2.76 -0.76 0.88
H 0.55 -1.17 1.24
H 0.36 4.62 2.14
H 0.11 4.44 0.39
H 2.13 -0.25 -0.67
H -3.36 -1.49 0.69
H -1.26 1.77 -1.26
C 0.83 4.36 1.20
C -2.90 -3.54 -0.88
H 0.56 0.49 1.81
C 2.81 1.34 0.61
N -1.17 -4.80 -1.94
H -0.14 -0.43 -1.00
H 2.75 3.37 -0.09
C -0.38 0.16 -0.12
H -2.21 0.50 1.03
O 1.32 3.04 1.33
C -0.35 -3.83 -1.54
C -1.95 -2.58 -0.52
C 2.13 -0.01 0.40
C -2.45 -4.64 -1.60
C -1.72 -0.25 0.42
C -0.47 1.64 -0.51
S 0.98 2.39 -1.27
N -0.66 -2.73 -0.86
H 1.65 5.06 1.00
C -2.38 -1.40 0.24
H 3.07 1.47 1.67

Vibrational wavenumbers, cm⁻¹: 19, 33, 47, 72, 103, 122, 145, 188, 197, 216, 245, 262, 285, 295, 312, 361, 372, 393, 433, 456, 476, 510, 567, 587, 685, 698, 707, 738, 773, 799, 811, 827, 841, 851, 873, 933, 958, 981, 990, 1006, 1007, 1020, 1046, 1060, 1096, 1100, 1118, 1134, 1149, 1184, 1187, 1188, 1199, 1221, 1230, 1244, 1259, 1270, 1293, 1300, 1316, 1332, 1343, 1365, 1370, 1384, 1396, 1404, 1416, 1453, 1458, 1474, 1476, 1487, 1493, 1495, 1508, 1521, 1583, 1626, 1691, 2998, 3010, 3033, 3035, 3042, 3044, 3075, 3077, 3086, 3090, 3092, 3105, 3124, 3145, 3163, 3176, 3185, 3205
Zero-point energy: 185.5 kcal/mol
Entropy at 298.15 K (vibrations below 60 cm^-1 counted as 60): 536.5 J/(mol K)
Rotational constants (GHz): 1.064, 0.193, 0.182

**CS[C@H]1OC[C@H](C(=O)N(C)c2ccncc2NO)C[C@@H](C)[C@@H]1NO, C15H24N4O4S**

48
CS[C@H]1OC[C@H](C(=O)N(C)c2ccncc2NO)C[C@@H](C)[C@@H]1NO C15H24N4O4S
H -0.60 -2.61 0.81
C -1.98 2.29 -1.00
C 3.82 -2.70 -2.03
H -1.56 -1.10 -0.97
H 4.76 -3.01 -2.47
H 3.48 -1.79 -2.52
N -1.02 2.47 1.24
H -0.54 3.91 2.66
H -0.99 -0.47 1.54
O -1.16 3.69 -2.68
H -0.08 0.78 -0.44
H -0.80 -2.57 -1.57
H -2.06 4.19 1.78
N -4.05 1.13 -1.37
O 0.78 -4.64 1.06
C -3.12 1.27 0.83
C -1.43 3.44 2.25
S 4.14 -2.38 -0.29
H -1.98 2.97 3.06
C -4.10 0.86 -0.06
C 0.19 1.83 1.41
H -4.95 0.29 0.28
H 0.04 -1.04 -1.71
C 0.03 -1.88 0.29
C 1.39 -2.57 0.16
H 2.75 -1.30 1.22
H -3.20 1.03 1.88
C 2.58 -1.60 0.18
C 0.49 0.67 0.49
H 0.32 -4.73 1.89
H -0.54 3.35 -3.33
C 1.97 0.68 0.13
H -2.99 2.06 -2.88
H 2.57 0.76 1.04
C -0.61 -1.63 -1.07
C -2.03 1.99 0.36
H 3.09 -3.50 -2.17
C -3.01 1.83 -1.82
H -0.50 3.63 -0.83
O 2.34 -0.47 -0.62
H 0.65 -0.79 2.08
N -0.85 2.96 -1.51
N 1.60 -3.48 1.29
H 2.19 1.54 -0.50
C 0.04 -0.62 1.18
H 2.55 -3.84 1.20
H 1.40 -3.13 -0.78
O 0.97 2.18 2.28

Vibrational wavenumbers, cm⁻¹: 19, 28, 30, 42, 51, 64, 71, 76, 106, 111, 118, 141, 146, 171, 177, 182, 201, 220, 230, 241, 256, 275, 294, 300, 319, 330, 339, 355, 361, 367, 408, 413, 434, 461, 500, 515, 533, 540, 544, 604, 617, 628, 682, 725, 730, 761, 791, 803, 830, 846, 848, 881, 908, 908, 917, 937, 957, 965, 978, 979, 986, 1018, 1027, 1034, 1047, 1069, 1072, 1079, 1086, 1122, 1136, 1148, 1156, 1162, 1166, 1210, 1215, 1236, 1245, 1260, 1262, 1288, 1310, 1319, 1328, 1337, 1350, 1354, 1356, 1364, 1371, 1378, 1396, 1399, 1402, 1408, 1412, 1432, 1442, 1452, 1476, 1479, 1493, 1495, 1502, 1502, 1508, 1513, 1520, 1521, 1536, 1620, 1637, 1728, 3012, 3025, 3027, 3028, 3038, 3044, 3051, 3053, 3071, 3101, 3103, 3116, 3118, 3128, 3146, 3154, 3170, 3181, 3200, 3209, 3453, 3505, 3821, 3838
Zero-point energy: 250.5 kcal/mol
Entropy at 298.15 K (vibrations below 60 cm^-1 counted as 60): 709.3 J/(mol K)
Rotational constants (GHz): 0.353, 0.131, 0.126

**CS[C@H]1OC[C@@H](C(=O)N(C)c2ccncc2NO)C[C@H](C)[C@@H]1NO, C15H24N4O4S**

48
CS[C@H]1OC[C@@H](C(=O)N(C)c2ccncc2NO)C[C@H](C)[C@@H]1NO C15H24N4O4S
H -3.38 0.25 0.81
H 1.53 1.10 5.78
H -1.16 1.03 -4.60
H 2.35 -2.98 -3.06
C 1.10 1.42 4.83
H -1.95 -1.69 0.57
H 0.69 2.42 4.94
O 0.41 0.72 1.83
H 0.19 -1.35 2.04
H 1.87 1.41 4.07
C -0.62 0.91 2.76
H -2.10 -0.77 -0.91
C -2.00 1.76 0.20
H -0.94 2.01 0.26
C -1.98 0.33 2.36
H 1.76 -3.88 -1.64
H -0.71 1.99 2.86
H -2.27 1.72 -0.86
C -1.67 -0.75 0.10
N 0.86 1.37 -4.43
C 0.93 -0.83 -2.71
O 0.17 -3.09 -0.08
C -0.25 0.68 -4.14
N 3.32 -0.58 -2.49
S -0.20 0.25 4.40
H 0.17 0.12 -0.63
H -2.83 0.70 4.15
N -3.07 0.88 3.18
H 1.63 -0.77 1.21
H -3.93 2.53 2.85
H -2.56 2.57 0.66
C -0.14 -0.73 -0.02
O 4.26 0.48 -2.38
H -1.17 -0.96 -3.09
C 1.49 -3.20 -2.44
H 2.89 1.54 -4.11
H 3.19 -0.95 -1.56
C 0.32 -2.03 -0.65
O -3.03 2.32 3.11
C -2.30 0.42 0.86
C 0.56 -0.60 1.33
C 2.00 0.97 -3.88
H -2.00 -0.73 2.63
H 0.71 -3.67 -3.05
C 2.10 -0.12 -3.01
N 1.00 -1.96 -1.85
H 5.01 0.16 -2.89
C -0.26 -0.42 -3.30

Vibrational wavenumbers, cm⁻¹: 17, 22, 31, 42, 57, 68, 79, 102, 104, 115, 124, 142, 154, 161, 183, 183, 194, 209, 216, 232, 240, 260, 282, 297, 320, 330, 337, 354, 362, 376, 378, 406, 432, 454, 486, 521, 546, 559, 604, 612, 627, 644, 685, 738, 744, 767, 785, 791, 821, 832, 846, 869, 893, 901, 911, 937, 954, 964, 979, 979, 985, 994, 1019, 1036, 1048, 1055, 1069, 1073, 1076, 1114, 1133, 1148, 1151, 1156, 1167, 1209, 1211, 1238, 1242, 1258, 1262, 1281, 1302, 1322, 1337, 1338, 1353, 1354, 1357, 1366, 1374, 1378, 1394, 1396, 1401, 1412, 1420, 1426, 1443, 1459, 1476, 1476, 1491, 1494, 1499, 1500, 1514, 1517, 1518, 1527, 1538, 1620, 1638, 1725, 3013, 3022, 3036, 3041, 3042, 3043, 3049, 3069, 3085, 3100, 3103, 3118, 3122, 3142, 3148, 3153, 3169, 3181, 3200, 3210, 3464, 3500, 3822, 3840
Zero-point energy: 250.5 kcal/mol
Entropy at 298.15 K (vibrations below 60 cm^-1 counted as 60): 707.6 J/(mol K)
Rotational constants (GHz): 0.356, 0.124, 0.118

**C=C(/C=C\[N+](=O)[O-])c1ccncc1, C9H8N2O2**

21
C=C(/C=C\[N+](=O)[O-])c1ccncc1 C9H8N2O2
H -1.80 2.49 -0.17
H -0.53 -2.92 1.83
C -0.79 1.11 -2.18
N 0.74 1.47 1.84
C -0.59 -1.13 0.65
H 1.42 -0.65 -2.01
H -0.56 0.38 -2.95
O 1.65 1.16 1.07
H -1.38 -0.68 1.24
C 0.95 -1.12 -1.16
H 2.14 -2.90 -1.29
O 0.74 1.28 3.05
C -0.96 1.87 0.10
N 0.84 -3.03 0.30
H -0.83 2.86 1.99
C -0.58 0.85 -0.89
C -0.06 -0.47 -0.45
C 1.35 -2.38 -0.75
C -0.43 2.14 1.30
C -0.12 -2.39 0.98
H -1.21 2.06 -2.50

Vibrational wavenumbers, cm⁻¹: 37, 52, 65, 96, 168, 184, 264, 281, 374, 385, 439, 490, 529, 558, 641, 675, 683, 735, 752, 765, 801, 833, 854, 883, 915, 941, 967, 981, 1001, 1004, 1009, 1090, 1109, 1143, 1225, 1243, 1250, 1338, 1359, 1386, 1409, 1440, 1452, 1532, 1587, 1597, 1641, 1651, 1693, 3154, 3170, 3175, 3176, 3195, 3202, 3250, 3250
Zero-point energy: 98.8 kcal/mol
Entropy at 298.15 K (vibrations below 60 cm^-1 counted as 60): 440.9 J/(mol K)
Rotational constants (GHz): 1.166, 0.737, 0.548

**CC(C)[C@H](O)[C@@H](O)CCCO, C8H18O3**

29
CC(C)[C@H](O)[C@@H](O)CCCO C8H18O3
H 0.88 1.99 0.10
H 1.52 -0.04 -1.00
H -1.80 -1.60 1.64
O 0.23 -3.43 1.42
C -0.43 -0.48 -0.27
H -0.05 -0.83 -2.59
C 0.50 1.84 -0.91
O 0.13 0.11 -2.52
C -0.85 -1.33 2.12
C -0.04 -0.41 1.20
O -0.44 -1.82 -0.76
H 2.47 2.09 -1.80
C 0.50 0.33 -1.17
H -1.33 2.22 -1.99
H 0.83 -2.34 2.99
H -0.58 -3.86 1.12
C -0.12 -2.59 2.52
H 0.13 -2.36 -0.19
H -1.56 2.09 -0.25
H -1.45 -0.12 -0.40
H -0.71 -3.16 3.25
C 1.47 2.52 -1.87
H 1.13 2.41 -2.90
H 1.03 -0.64 1.30
H -0.83 3.54 -0.93
H -0.16 0.63 1.52
H 1.54 3.59 -1.64
C -0.89 2.45 -1.02
H -1.11 -0.80 3.04

Vibrational wavenumbers, cm⁻¹: 41, 57, 97, 117, 139, 172, 218, 220, 232, 240, 282, 295, 305, 353, 387, 434, 456, 497, 512, 563, 617, 636, 771, 836, 887, 903, 932, 966, 977, 1008, 1032, 1037, 1072, 1084, 1111, 1129, 1150, 1189, 1190, 1213, 1241, 1268, 1286, 1310, 1345, 1356, 1364, 1379, 1394, 1398, 1401, 1408, 1420, 1424, 1448, 1467, 1483, 1490, 1495, 1502, 1512, 1516, 1523, 2952, 3015, 3030, 3032, 3036, 3039, 3043, 3054, 3076, 3093, 3106, 3107, 3109, 3124, 3128, 3708, 3788, 3827
Zero-point energy: 164.5 kcal/mol
Entropy at 298.15 K (vibrations below 60 cm^-1 counted as 60): 473.9 J/(mol K)
Rotational constants (GHz): 2.095, 0.526, 0.477